Reaction energies (computed, isolated molecules, 298.15 K, ±2 to 5 kJ/mol):

reaction: ΔH (kJ/mol), ΔG (kJ/mol)
NCNc1cccc(-c2ccccc2)c1 + ClCl (chlorine) → NC(Cl)Nc1cccc(-c2ccccc2)c1 + Cl (hydrogen chloride): -144.5, -141.4
Fc1c(Cl)cccc1C(F)(F)F + C (methane) → Cc1cccc(Cl)c1F + FC(F)F (fluoroform): 4.6, -4.6
NCOc1ccnnc1 + ClCl (chlorine) → NCOc1ccnnc1Cl + Cl (hydrogen chloride): -118.3, -116.0
ON=CNC#CNc1nc[nH]n1 + [H][H] (hydrogen) → ONCNC#CNc1nc[nH]n1: -36.3, 2.9
CS(=O)(=O)c1cccc(C(=O)NCO)c1 + O (water) → CS(=O)(=O)c1cccc(C(=O)O)c1 + NCO: 25.4, 18.1
C#CC1Nc2nc(C(Oc3ncncn3)B(O)O)nnc21 + ClCl (chlorine) → C#CC1Nc2nc(C(Cl)(Oc3ncncn3)B(O)O)nnc21 + Cl (hydrogen chloride): -99.4, -97.5
C=CN1CCN=N1 + ClCl (chlorine) → C=CN1N=NCC1Cl + Cl (hydrogen chloride): -128.3, -125.5
CC(=O)CC(N)CCN + ClCl (chlorine) → CC(=O)CC(N)CC(N)Cl + Cl (hydrogen chloride): -156.2, -153.1
CSc1ccc([N+](=O)[O-])cn1 + 3 [H][H] (hydrogen) → CSc1ccc(N)cn1 + 2 O (water): -457.1, -444.4
N#Cc1cnsn1 + O[N+](=O)[O-] (nitric acid) → N#Cc1nsnc1[N+](=O)[O-] + O (water): -74.3, -69.0
O=C(Nc1ncncc1C#CO)NC1CCc2ccccc21 + [H][H] (hydrogen) → O=C(Nc1ncncc1C=CO)NC1CCc2ccccc21: -204.2, -162.5
NC(=O)COC(=O)c1cccc(N)c1 + C (methane) → Cc1cccc(N)c1 + NC(=O)COC=O: 43.7, 26.5